**Proton affinities, computed (isolated molecules, 298.15 K, machine-learned potential, ±2 kJ/mol)**

C#CCc1cccc(CCN)c1

ion formed: atom | proton affinity (kJ/mol)
C#CCc1cccc(CC[NH3+])c1: N | 945

C#CCc1cccc(OS(C)(=O)=O)c1

C#CCc1cccc(OS(C)(=O)=[OH+])c1: O | 802
C#CCc1cccc([OH+]S(C)(=O)=O)c1: O | 746

C#Cc1cccc(CCC#N)c1

C#Cc1cccc(CCC#[NH+])c1: N | 807

C#Cc1cccc(CCC(=O)O)c1

C#Cc1cccc(CCC(O)=[OH+])c1: O | 836